# Calculated reaction enthalpies from bond strengths (gas phase, 298.15 K, bond dissociation enthalpies in kcal/mol, machine-learned potential, ±0.6 kcal/mol)

CC(=O)Nc1ccc(NC(C)=O)nc1 + ammonia, N -> acetamide, CC(N)=O + CC(=O)Nc1ccc(N)cn1: ΔH 1.6 kcal/mol
  broken: C-N in CC(=O)Nc1ccc(NC(C)=O)nc1 81.3, N-H in ammonia, N 107.2
  formed: C-N in acetamide, CC(N)=O 98.0, N-H in CC(=O)Nc1ccc(N)cn1 88.9

CC(=O)Nc1ccc(S)nc1 + water, O -> methanol, CO + O=CNc1ccc(S)nc1: ΔH 21.0 kcal/mol
  broken: C-C in CC(=O)Nc1ccc(S)nc1 88.6, O-H in water, O 118.6
  formed: C-O in methanol, CO 91.8, C-H in O=CNc1ccc(S)nc1 94.4